Vibrations, computed (isolated molecules, harmonic)

O=[N+]([O-])[C@@H]1CC[C@@H]2C[C@@H]3CC[C@@H](C#C[C@H]4N[C@@H]4S)[C@@H]3[C@H]21, C15H20N2O2S

Frequencies (harmonic, cm-1): 19, 25, 35, 52, 60, 69, 87, 134, 142, 153, 198, 218, 250, 260, 280, 311, 336, 368, 381, 403, 422, 439, 467, 505, 528, 548, 583, 596, 610, 664, 726, 733, 757, 800, 810, 833, 848, 868, 892, 914, 927, 930, 941, 954, 959, 961, 1001, 1015, 1021, 1047, 1047, 1067, 1100, 1110, 1120, 1122, 1133, 1143, 1147, 1156, 1182, 1194, 1198, 1220, 1231, 1241, 1253, 1267, 1268, 1278, 1283, 1308, 1314, 1318, 1321, 1322, 1324, 1331, 1334, 1347, 1364, 1365, 1386, 1404, 1410, 1432, 1444, 1486, 1495, 1502, 1508, 1511, 1608, 2314, 2694, 2983, 3009, 3018, 3028, 3033, 3047, 3049, 3054, 3064, 3078, 3100, 3105, 3111, 3112, 3124, 3138, 3155, 3193, 3498
Zero-point energy: 876.8 kJ/mol
Entropy at 298.15 K (vibrations below 60 cm^-1 counted as 60): 589.9 J/(mol K)
Rotational constants (GHz): 0.494, 0.187, 0.145

O=[N+]([O-])[C@@H]1CC[C@@H]2C[C@@H]3CC[C@H](C#C[C@@H]4N[C@@H]4S)[C@@H]3[C@H]21, C15H20N2O2S

Frequencies (harmonic, cm-1): 18, 37, 50, 63, 76, 102, 114, 141, 154, 166, 218, 223, 244, 260, 286, 322, 338, 357, 382, 406, 446, 453, 492, 533, 539, 563, 577, 616, 642, 687, 709, 726, 745, 775, 814, 820, 849, 853, 883, 917, 931, 932, 945, 948, 958, 963, 987, 1003, 1020, 1048, 1051, 1072, 1080, 1108, 1109, 1115, 1128, 1148, 1150, 1167, 1178, 1198, 1211, 1217, 1236, 1237, 1245, 1256, 1280, 1285, 1300, 1304, 1306, 1312, 1322, 1328, 1335, 1340, 1340, 1352, 1359, 1367, 1369, 1408, 1411, 1414, 1421, 1484, 1494, 1502, 1508, 1510, 1607, 2303, 2697, 2976, 3020, 3023, 3028, 3043, 3047, 3054, 3060, 3075, 3076, 3096, 3102, 3113, 3115, 3125, 3139, 3162, 3173, 3474
Zero-point energy: 878.0 kJ/mol
Entropy at 298.15 K (vibrations below 60 cm^-1 counted as 60): 576.2 J/(mol K)
Rotational constants (GHz): 0.505, 0.228, 0.179

O=C(O)CC[C@@H](O)[C@@H](O)Oc1ccccc1, C11H14O5

Frequencies (harmonic, cm-1): 23, 36, 42, 57, 83, 105, 119, 181, 205, 234, 269, 296, 332, 389, 419, 423, 480, 494, 517, 523, 536, 564, 610, 624, 644, 658, 703, 726, 766, 810, 837, 859, 869, 908, 948, 970, 980, 998, 1016, 1021, 1046, 1060, 1101, 1107, 1123, 1148, 1160, 1171, 1197, 1207, 1242, 1266, 1299, 1310, 1321, 1333, 1352, 1360, 1388, 1416, 1428, 1435, 1466, 1468, 1484, 1494, 1533, 1639, 1651, 1813, 3055, 3064, 3078, 3098, 3108, 3114, 3184, 3191, 3202, 3212, 3227, 3769, 3769, 3789
Zero-point energy: 640.9 kJ/mol
Entropy at 298.15 K (vibrations below 60 cm^-1 counted as 60): 523.3 J/(mol K)
Rotational constants (GHz): 1.307, 0.211, 0.205

O=C(O)CC[C@@H](O)[C@H](O)Oc1ccccc1, C11H14O5

Frequencies (harmonic, cm-1): 33, 49, 65, 79, 112, 151, 177, 188, 222, 234, 260, 330, 351, 410, 419, 435, 472, 489, 516, 522, 570, 593, 618, 626, 651, 670, 703, 723, 766, 806, 819, 838, 875, 908, 963, 974, 980, 988, 998, 1018, 1048, 1070, 1103, 1107, 1129, 1163, 1171, 1184, 1198, 1221, 1254, 1262, 1278, 1324, 1332, 1348, 1360, 1374, 1403, 1409, 1430, 1444, 1471, 1476, 1486, 1494, 1533, 1640, 1650, 1792, 3052, 3062, 3066, 3082, 3108, 3120, 3183, 3190, 3200, 3211, 3230, 3663, 3761, 3808
Zero-point energy: 642.9 kJ/mol
Entropy at 298.15 K (vibrations below 60 cm^-1 counted as 60): 506.5 J/(mol K)
Rotational constants (GHz): 0.838, 0.386, 0.334

CN[C@@H]1C[C@H](C=O)[C@@](CCl)([Si](C)(C)C)C1, C11H22ClNOSi

Frequencies (harmonic, cm-1): 42, 49, 83, 99, 105, 116, 119, 144, 149, 163, 174, 181, 188, 193, 208, 215, 227, 244, 264, 288, 324, 346, 397, 419, 448, 480, 556, 625, 643, 681, 684, 698, 700, 712, 766, 772, 782, 824, 862, 863, 870, 888, 904, 913, 979, 1013, 1016, 1072, 1076, 1091, 1124, 1148, 1162, 1168, 1194, 1210, 1252, 1264, 1274, 1290, 1293, 1300, 1302, 1316, 1324, 1349, 1359, 1392, 1417, 1450, 1457, 1459, 1460, 1468, 1471, 1475, 1484, 1490, 1498, 1502, 1506, 1528, 1762, 2929, 2986, 3005, 3017, 3026, 3026, 3027, 3030, 3033, 3074, 3084, 3089, 3096, 3105, 3106, 3110, 3112, 3113, 3122, 3124, 3155, 3506
Zero-point energy: 829.5 kJ/mol
Entropy at 298.15 K (vibrations below 60 cm^-1 counted as 60): 589.3 J/(mol K)
Rotational constants (GHz): 0.529, 0.405, 0.317

CN[C@@H]1C[C@H](C=O)[C@](CCl)([Si](C)(C)C)C1, C11H22ClNOSi

Frequencies (harmonic, cm-1): 39, 53, 62, 76, 98, 106, 118, 140, 146, 153, 160, 189, 196, 213, 218, 225, 231, 249, 273, 277, 322, 331, 383, 415, 466, 482, 532, 608, 631, 688, 693, 697, 699, 732, 769, 776, 811, 833, 865, 865, 871, 890, 894, 934, 994, 1009, 1018, 1071, 1088, 1101, 1120, 1143, 1144, 1189, 1199, 1229, 1249, 1263, 1277, 1293, 1296, 1302, 1304, 1318, 1327, 1362, 1364, 1404, 1423, 1458, 1460, 1461, 1461, 1470, 1473, 1476, 1484, 1486, 1493, 1504, 1506, 1526, 1768, 2911, 2947, 2975, 3028, 3028, 3029, 3035, 3038, 3059, 3080, 3081, 3095, 3098, 3103, 3106, 3108, 3119, 3121, 3126, 3128, 3144, 3514
Zero-point energy: 830.2 kJ/mol
Entropy at 298.15 K (vibrations below 60 cm^-1 counted as 60): 595.0 J/(mol K)
Rotational constants (GHz): 0.510, 0.384, 0.342